Geometry, computed (isolated molecules, Å, at the energy minimum)

32
C11H16ClNO3
C 0.546 -0.376 -3.996
H -0.663 -0.429 -5.910
H -0.394 2.684 3.712
C 0.830 0.069 -0.494
H -1.951 -0.215 -0.684
C -0.097 -0.403 -5.013
H 2.870 -1.235 -1.882
C -2.198 1.195 2.245
C 0.201 0.727 1.842
H -2.100 2.237 1.906
H -3.029 1.138 2.945
H 1.087 -2.903 -3.524
H 1.897 0.608 -2.709
H 1.131 0.319 2.235
C -0.532 1.657 4.054
H 0.994 -2.883 -1.755
O 0.336 -0.282 -1.682
C -1.595 0.417 0.123
C 1.656 -2.734 -2.612
C 1.341 -0.324 -2.769
C -0.220 -0.046 0.603
Cl -0.292 -1.808 0.981
O 1.966 0.424 -0.301
H 0.397 1.333 4.522
H 0.412 1.754 1.523
H -1.311 1.658 4.817
H -1.482 1.444 -0.252
H -1.050 -0.272 3.263
H 2.458 -3.466 -2.571
C -0.901 0.746 2.894
O -2.553 0.370 1.148
N 2.247 -1.402 -2.660
SMILES: C#C[C@H](NC)OC(=O)[C@]1(Cl)COC[C@H](C)C1

32
C11H16ClNO3
H 0.197 0.926 -1.004
C 0.575 -2.966 0.042
H -2.451 0.720 -0.682
H -0.621 -3.151 -1.535
H 0.607 3.183 -0.652
O 0.448 -1.526 0.353
C 0.208 1.222 0.051
H 1.175 -1.539 -2.250
H 3.994 -3.898 1.197
C 0.368 3.366 1.462
C -0.804 -1.072 0.335
H 1.180 0.942 0.451
C -1.468 3.041 -0.222
C 1.923 -3.318 0.488
N 0.356 -3.285 -1.318
H -1.671 2.786 -1.271
H -0.175 -3.473 0.644
H 1.360 3.045 1.776
H -0.338 3.098 2.243
H -1.693 4.095 -0.071
H 0.959 -2.967 -3.278
C -0.885 0.396 0.729
C 1.230 -2.631 -2.281
H 0.376 4.452 1.368
O -2.360 2.321 0.614
H -3.032 0.448 0.971
C -2.267 0.940 0.378
H 2.259 -2.928 -2.089
Cl -0.688 0.396 2.520
C -0.018 2.737 0.127
O -1.770 -1.735 0.040
C 3.024 -3.625 0.863
SMILES: C#C[C@H](NC)OC(=O)[C@]1(Cl)COC[C@@H](C)C1

22
C10H10BrN
C -0.036 0.113 0.062
H -2.143 1.952 1.534
H -1.832 1.099 -2.304
H 0.038 -0.816 -1.870
C 1.786 -1.276 -0.729
H -3.308 2.633 -0.998
C -3.145 1.649 -0.571
H 2.228 -1.879 -1.512
C 0.554 -0.673 -0.930
N 3.727 -1.668 0.669
C -2.238 0.684 -1.382
H 0.215 0.881 2.054
C -1.331 0.726 -0.165
H 3.975 -1.825 1.631
C -2.161 1.523 0.543
H 2.400 -0.181 2.417
C 2.464 -1.111 0.479
Br -4.942 0.969 -0.192
C 1.880 -0.322 1.477
H 3.919 -2.474 0.099
C 0.652 0.277 1.269
H -2.701 -0.281 -1.581
SMILES: Nc1ccc(C2=C[C@H](Br)C2)cc1

23
C6H6F3N7O
N 2.259 1.902 1.464
H 0.773 -0.819 1.573
N -1.459 -3.076 1.360
F 1.329 -0.665 -3.232
N 1.985 2.989 0.781
H 2.625 3.763 0.733
O 0.253 -0.086 -1.460
H -1.674 1.241 0.869
C -0.889 -1.252 0.345
C 0.352 1.788 0.499
F -0.815 -0.488 -3.370
C -0.970 1.277 0.037
N 0.820 2.981 0.157
H -1.347 1.990 -0.692
C -0.376 -2.608 1.925
C 0.198 -0.842 -2.572
C -0.914 -0.108 -0.610
N 0.028 -1.460 1.325
N 1.221 1.122 1.298
H -1.807 -0.249 -1.216
N -1.787 -2.204 0.343
H 0.139 -3.060 2.754
F 0.055 -2.137 -2.311
SMILES: FC(F)(F)O[C@H](Cc1nn[nH]n1)c1nnc[nH]1

20
C7H11NS
C 1.551 -0.340 -0.856
H 1.630 -0.744 -1.865
H -1.654 -1.494 -0.296
H 2.068 -1.020 -0.178
C -0.600 0.756 -1.466
C 0.082 -0.190 -0.473
H -0.146 1.746 -1.432
H -0.131 -2.255 0.168
H 2.022 0.657 1.613
C 0.959 0.718 1.778
H -1.662 0.863 -1.243
H -2.271 0.441 1.127
C -0.056 0.370 0.924
H -0.507 0.367 -2.481
N -1.263 1.118 2.790
C -1.301 0.624 1.568
C -0.594 -1.564 -0.536
H -0.502 -1.980 -1.540
H 2.064 0.623 -0.838
S 0.309 1.304 3.235
SMILES: CC(C)(C)c1cnsc1

24
C12H11N
C 1.927 -0.329 0.972
N -4.315 0.974 -3.334
C -2.428 1.163 -0.387
H -1.418 1.432 1.473
H 2.625 -0.590 1.762
C 3.845 0.002 -0.517
H -3.185 1.905 -0.177
C 0.135 -0.679 2.654
H 1.871 0.416 -1.077
C -2.453 0.476 -1.601
H 4.528 -0.349 0.246
C -3.483 0.752 -2.560
C 2.525 0.054 -0.294
H -0.559 -1.520 2.634
H 0.266 -1.493 -1.159
H -1.507 -1.019 -2.817
C -0.483 -0.742 -0.950
C 0.614 -0.348 1.269
H 0.971 -0.930 3.303
H -0.398 0.163 3.098
C -1.432 0.891 0.537
H 4.268 0.310 -1.462
C -1.478 -0.483 -1.880
C -0.438 -0.055 0.267
SMILES: C=C/C=C(/C)c1ccc(C#N)cc1